Conformers of O=C(NC1CCOCOCC1)[C@]12CSCC[C@@H]1CCCO2 (computed, isolated molecules, atoms numbered as in the SMILES, hydrogens last, ±0.1 kcal/mol)

| conformer | shape | energy above the lowest (kcal/mol) |
| --- | --- | --- |
| 1 | O1-C2-N3-C4 6°; C2-N3-C4-C5 -73°; O1-C2-C12-C13 -124°; C2 on C12 axial; O21 on C12 equatorial; C18 on C17 equatorial; C2 on C12 axial; C13 on C12 equatorial; C16 on C17 equatorial | 0.00 |
| 2 | O1-C2-N3-C4 1°; C2-N3-C4-C5 -165°; O1-C2-C12-C13 101° | 0.15 |
| 3 | O1-C2-N3-C4 0°; C2-N3-C4-C5 -77°; O1-C2-C12-C13 101° | 0.57 |
| 4 | O1-C2-N3-C4 4°; C2-N3-C4-C5 -154°; O1-C2-C12-C13 99° | 0.82 |
| 5 | O1-C2-N3-C4 10°; C2-N3-C4-C5 -159°; O1-C2-C12-C13 -54°; C2 on C12 axial; O21 on C12 equatorial; C18 on C17 equatorial; C2 on C12 axial; C13 on C12 equatorial; C16 on C17 equatorial | 1.83 |